Computed deprotonation enthalpies (isolated molecules, 298.15 K, ±3 kJ/mol)

**c1ccc2c(CNC3CCCC3)cccc2c1**

ion formed,atom,deprotonation enthalpy (kJ/mol)
c1ccc2c(C[N-]C3CCCC3)cccc2c1,N,1587

**c1ccc2c(CSC3CCC4CCCCCNC43)cccc2c1**

ion formed,atom,deprotonation enthalpy (kJ/mol)
c1ccc2c(CSC3CCC4CCCCC[N-]C43)cccc2c1,N,1578